Computed conformers (isolated molecules, atoms numbered as in the SMILES, hydrogens last, from a machine-learned potential, ±0.1 kcal/mol):

CN(C)[C@@]1(Nc2cn[nH]c2)CC[C@@H](NO)[C@@](C)(C[C@@H](O)S)N1:

conformer: shape | ΔE (kcal/mol)
- 1: C1-N2-C4-N5 -53°; N2-C4-N5-C6 -71°; C4-N5-C6-C7 41°; C12-C13-N14-O15 -44°; C13-N14-O15-H39 -125°; N2 on C4 equatorial; N5 on C4 axial; N14 on C13 axial; C17 on C16 axial; C18 on C16 equatorial | 0.00
- 2: C1-N2-C4-N5 -53°; N2-C4-N5-C6 -71°; C4-N5-C6-C7 43°; C12-C13-N14-O15 -47°; C13-N14-O15-H39 -128°; N2 on C4 equatorial; N5 on C4 axial; N14 on C13 axial; C17 on C16 axial; C18 on C16 equatorial | 3.87
- 3: C1-N2-C4-N5 177°; N2-C4-N5-C6 52°; C4-N5-C6-C7 169°; C12-C13-N14-O15 -44°; C13-N14-O15-H39 -127°; N2 on C4 equatorial; N5 on C4 axial; N14 on C13 axial; C17 on C16 axial; C18 on C16 equatorial | 7.93
- 4: C1-N2-C4-N5 173°; N2-C4-N5-C6 86°; C4-N5-C6-C7 58°; C12-C13-N14-O15 -157°; C13-N14-O15-H39 125°; N2 on C4 equatorial; N5 on C4 axial; N14 on C13 axial; C17 on C16 axial; C18 on C16 equatorial | 9.47
- 5: C1-N2-C4-N5 -91°; N2-C4-N5-C6 57°; C4-N5-C6-C7 48°; C12-C13-N14-O15 -70°; C13-N14-O15-H39 128°; hydrogen bond N14-H···O20 2.09 Å | 9.80

CN(C)[C@@]1(Nc2cn[nH]c2)CC[C@@H](NO)[C@@](C)(C[C@H](O)S)N1:

- 1: C1-N2-C4-N5 -51°; N2-C4-N5-C6 -74°; C4-N5-C6-C7 -134°; C12-C13-N14-O15 -75°; C13-N14-O15-H39 126° | 0.00
- 2: C1-N2-C4-N5 55°; N2-C4-N5-C6 59°; C4-N5-C6-C7 164°; C12-C13-N14-O15 -64°; C13-N14-O15-H39 128°; hydrogen bond O20-H···N22 1.83 Å | 1.37
- 3: C1-N2-C4-N5 -49°; N2-C4-N5-C6 -70°; C4-N5-C6-C7 45°; C12-C13-N14-O15 49°; C13-N14-O15-H39 127° | 1.85
- 4: C1-N2-C4-N5 60°; N2-C4-N5-C6 67°; C4-N5-C6-C7 137°; C12-C13-N14-O15 -68°; C13-N14-O15-H39 127°; N2 on C4 equatorial; N5 on C4 axial; N14 on C13 axial; C17 on C16 axial; C18 on C16 equatorial | 1.86
- 5: C1-N2-C4-N5 -81°; N2-C4-N5-C6 62°; C4-N5-C6-C7 -118°; C12-C13-N14-O15 -164°; C13-N14-O15-H39 123°; hydrogen bond O20-H···N22 1.83 Å | 3.41